**Bird cut from gallium nitride, Ga13N13, heated, 1.5 ps at each temperature, computed**

temperature (K)	bonds left from before heating	pieces	outcome
300	94%	1	bends but holds
700	82%	2	loses a piece
1100	82%	2	loses a piece
1600	71%	2	loses a piece
2200	62%	2	loses its order and sheds a piece

Pieces at the end of 700 K: Ga13N11 and N2 (nitrogen)

**Dog cut from silver chloride, Ag25Cl25**

Root-mean-square spreads of the atoms along three axes (Å): as cut 6.9 × 3.2 × 1.6, relaxed 5.9 × 2.4 × 2.0

Energy released: 12.1 eV, ±2%

As cut (Å):
Ag (-10.78, -2.71, 2.68); Cl (-10.81, 0.01, 2.74); Ag (-8.13, -2.70, -5.40); Cl (-8.09, -2.71, -2.70); Ag (-8.12, -2.69, -0.00); Cl (-8.12, -2.68, 2.72); Cl (-8.09, 0.01, -5.37); Ag (-8.12, -0.02, -2.66); Cl (-8.11, 0.02, 0.01); Ag (-8.09, -0.04, 2.67); Ag (-8.11, 2.70, -5.38); Cl (-8.11, 2.72, -2.73); Ag (-8.07, 2.71, -0.01); Cl (-5.38, -2.74, 0.02); Ag (-5.39, -2.70, 2.72); Ag (-5.41, -0.01, -0.00); Cl (-5.37, 0.03, 2.70); Ag (-2.70, -2.68, -0.00); Cl (-2.71, -2.71, 2.68); Cl (-2.75, -0.01, 0.01); Ag (-2.69, 0.02, 2.67); Cl (-0.01, -2.71, -0.00); Ag (0.02, -2.69, 2.67); Ag (0.01, -0.00, -0.00); Cl (-0.01, -0.02, 2.68); Ag (2.70, -2.70, -0.01); Cl (2.69, -2.71, 2.67); Cl (2.70, -0.02, 0.01); Ag (2.73, -0.02, 2.75); Cl (5.37, -2.70, -5.39); Ag (5.40, -2.73, -2.70); Cl (5.38, -2.66, -0.00); Ag (5.42, -2.68, 2.68); Ag (5.41, -0.00, -5.38); Cl (5.43, 0.02, -2.73); Ag (5.36, 0.04, -0.02); Cl (5.42, 0.00, 2.68); Ag (8.12, -2.67, -5.37); Cl (8.09, -2.69, -2.68); Ag (8.12, -2.70, -0.02); Cl (8.11, -2.72, 2.71); Ag (8.10, -2.72, 5.42); Cl (8.12, 0.01, -5.38); Ag (8.12, -0.04, -2.70); Cl (8.09, -0.02, 0.00); Ag (8.09, -0.02, 2.70); Cl (8.09, -0.03, 5.41); Cl (10.79, -2.70, 5.40); Ag (10.80, -0.01, 5.36); Cl (10.81, -0.04, 8.10)

Relaxed (Å):
Ag (-8.29, -2.15, 2.57); Cl (-8.63, -0.44, 1.01); Ag (-7.20, -5.48, -1.53); Cl (-8.56, -4.47, 0.15); Ag (-6.46, -4.50, 2.08); Cl (-7.63, -3.82, 4.14); Cl (-6.00, -6.47, -3.29); Ag (-7.13, -2.58, -0.37); Cl (-5.33, -1.02, -0.84); Ag (-6.14, -0.29, 1.48); Ag (-4.00, -5.40, -2.67); Cl (-1.98, -4.23, -2.26); Ag (-3.44, -2.62, -1.11); Cl (-4.81, -4.85, 0.36); Ag (-5.51, -2.33, 3.93); Ag (-3.35, -0.85, 2.39); Cl (-5.08, 0.13, 3.72); Ag (-2.56, -4.55, 1.46); Cl (-3.72, -4.11, 3.96); Cl (-1.84, -1.88, 0.94); Ag (-1.55, -3.14, 3.89); Cl (-0.39, -5.76, 1.44); Ag (1.45, -4.19, 2.20); Ag (0.04, -4.12, -0.35); Cl (0.61, -2.27, 3.76); Ag (3.42, -1.72, -0.92); Cl (3.57, -3.38, 1.37); Cl (0.98, -2.11, -1.30); Ag (1.21, -1.42, 1.18); Cl (4.39, 4.71, -4.43); Ag (3.39, 3.09, -2.98); Cl (2.92, 0.91, -2.02); Ag (4.54, -0.90, 1.83); Ag (4.74, 4.99, -1.00); Cl (2.42, 4.48, -0.71); Ag (2.79, 2.28, 0.41); Cl (2.47, 0.52, 2.13); Ag (6.27, 3.66, -3.31); Cl (7.66, 1.71, -2.81); Ag (5.44, 1.34, -1.57); Cl (5.77, -1.10, -0.61); Ag (8.08, -1.79, 1.19); Cl (7.01, 5.63, -1.51); Ag (7.98, 3.74, -0.38); Cl (5.49, 2.68, 0.72); Ag (7.07, 0.95, 1.69); Cl (6.77, -1.09, 3.09); Cl (9.55, -2.09, -0.63); Ag (8.73, 0.18, -1.03); Cl (9.21, 2.02, 0.77)